## Conformers (computed, isolated molecules, atoms numbered as in the SMILES, hydrogens last, from a machine-learned potential, ±0.4 kJ/mol)

### CC(=O)OC[C@H](CCCc1ccns1)c1ncns1

conformer: shape, energy above the lowest (kJ/mol)
1: C1-C2-O4-C5 172°; C2-O4-C5-C6 -101°; O4-C5-C6-C7 62°; C5-C6-C7-C8 -179°; C6-C7-C8-C9 175°, 0.00
2: C1-C2-O4-C5 -180°; C2-O4-C5-C6 76°; O4-C5-C6-C7 176°; C5-C6-C7-C8 175°; C6-C7-C8-C9 178°, 0.36
3: C1-C2-O4-C5 -173°; C2-O4-C5-C6 73°; O4-C5-C6-C7 179°; C5-C6-C7-C8 58°; C6-C7-C8-C9 50°, 1.36
4: C1-C2-O4-C5 -179°; C2-O4-C5-C6 -78°; O4-C5-C6-C7 -66°; C5-C6-C7-C8 69°; C6-C7-C8-C9 58°, 6.18
5: C1-C2-O4-C5 -179°; C2-O4-C5-C6 -179°; O4-C5-C6-C7 -63°; C5-C6-C7-C8 178°; C6-C7-C8-C9 -177°, 6.40

### CC(=O)OC[C@H](CO)c1ccccc1

1: C1-C2-O4-C5 -179°; C2-O4-C5-C6 -97°; O4-C5-C6-C7 63°; C5-C6-C7-O8 60°; C6-C7-O8-H23 -79°; hydrogen bond O8-H···O3 1.96 Å, 0.00
2: C1-C2-O4-C5 179°; C2-O4-C5-C6 -83°; O4-C5-C6-C7 -61°; C5-C6-C7-O8 176°; C6-C7-O8-H23 56°, 8.61
3: C1-C2-O4-C5 179°; C2-O4-C5-C6 178°; O4-C5-C6-C7 -64°; C5-C6-C7-O8 177°; C6-C7-O8-H23 58°, 9.23
4: C1-C2-O4-C5 -180°; C2-O4-C5-C6 78°; O4-C5-C6-C7 -178°; C5-C6-C7-O8 58°; C6-C7-O8-H23 58°, 10.99
5: C1-C2-O4-C5 -179°; C2-O4-C5-C6 175°; O4-C5-C6-C7 61°; C5-C6-C7-O8 173°; C6-C7-O8-H23 60°, 11.31

### CC(=O)OCC[C@H]1COCC[C@H]1OC(=O)c1coc(C(=O)O)n1

1: C1-C2-O4-C5 179°; C2-O4-C5-C6 -81°; O4-C5-C6-C7 -53°; C5-C6-C7-C8 -177°; C11-C12-O13-C14 -84°; C6 on C7 equatorial; O13 on C12 axial, 0.00
2: C1-C2-O4-C5 -179°; C2-O4-C5-C6 81°; O4-C5-C6-C7 55°; C5-C6-C7-C8 66°; C11-C12-O13-C14 -82°; C6 on C7 equatorial; O13 on C12 axial, 2.82
3: C1-C2-O4-C5 180°; C2-O4-C5-C6 -80°; O4-C5-C6-C7 -51°; C5-C6-C7-C8 -176°; C11-C12-O13-C14 -84°; C6 on C7 equatorial; O13 on C12 axial, 3.02
4: C1-C2-O4-C5 179°; C2-O4-C5-C6 -179°; O4-C5-C6-C7 -175°; C5-C6-C7-C8 178°; C11-C12-O13-C14 -83°; C6 on C7 equatorial; O13 on C12 axial, 6.49

### CC(=O)OCC[C@H]1COCC[C@@H]1OC(=O)c1coc(C(=O)O)n1

1: C1-C2-O4-C5 -177°; C2-O4-C5-C6 -176°; O4-C5-C6-C7 -173°; C5-C6-C7-C8 -55°; C11-C12-O13-C14 137°; C6 on C7 equatorial; O13 on C12 equatorial; hydrogen bond O22-H···N23 2.18 Å, 0.00
2: C1-C2-O4-C5 -180°; C2-O4-C5-C6 -175°; O4-C5-C6-C7 59°; C5-C6-C7-C8 63°; C11-C12-O13-C14 82°; C6 on C7 equatorial; O13 on C12 equatorial, 0.15
3: C1-C2-O4-C5 -179°; C2-O4-C5-C6 -176°; O4-C5-C6-C7 69°; C5-C6-C7-C8 93°; C11-C12-O13-C14 82°; C6 on C7 equatorial; O13 on C12 equatorial, 1.63
4: C1-C2-O4-C5 -179°; C2-O4-C5-C6 -180°; O4-C5-C6-C7 174°; C5-C6-C7-C8 66°; C11-C12-O13-C14 84°; C6 on C7 equatorial; O13 on C12 equatorial, 2.40
5: C1-C2-O4-C5 179°; C2-O4-C5-C6 178°; O4-C5-C6-C7 180°; C5-C6-C7-C8 75°; C11-C12-O13-C14 158°; C6 on C7 axial; O13 on C12 axial, 6.12

### CC(=O)OCC[C@H]1N[C@@](C(=O)OCO)(C(F)F)CO1

1: C1-C2-O4-C5 -180°; C2-O4-C5-C6 179°; O4-C5-C6-C7 -64°; C5-C6-C7-N8 180°; N8-C9-C10-O11 -8°; hydrogen bond N8-H···O11 2.15 Å; hydrogen bond O14-H···O11 2.27 Å, 0.00
2: C1-C2-O4-C5 173°; C2-O4-C5-C6 -76°; O4-C5-C6-C7 -55°; C5-C6-C7-N8 74°; N8-C9-C10-O11 5°; hydrogen bond N8-H···O11 2.22 Å; hydrogen bond O14-H···O11 2.25 Å, 1.19
3: C1-C2-O4-C5 -178°; C2-O4-C5-C6 -95°; O4-C5-C6-C7 73°; C5-C6-C7-N8 62°; N8-C9-C10-O11 31°; hydrogen bond O14-H···O11 2.23 Å, 4.37
4: C1-C2-O4-C5 -179°; C2-O4-C5-C6 81°; O4-C5-C6-C7 -177°; C5-C6-C7-N8 -178°; N8-C9-C10-O11 -4°; hydrogen bond N8-H···O11 2.24 Å; hydrogen bond O14-H···O11 2.27 Å, 6.43
5: C1-C2-O4-C5 180°; C2-O4-C5-C6 179°; O4-C5-C6-C7 -177°; C5-C6-C7-N8 -58°; N8-C9-C10-O11 -150°; hydrogen bond O14-H···O11 2.25 Å, 11.10

### CC(=O)OCCc1nnn(C(F)(F)C(F)F)n1

1: C1-C2-O4-C5 175°; C2-O4-C5-C6 -95°; O4-C5-C6-C7 60°; C5-C6-C7-N8 -97°; N9-N10-C11-F12 -153°, 0.00
2: C1-C2-O4-C5 176°; C2-O4-C5-C6 -78°; O4-C5-C6-C7 -56°; C5-C6-C7-N8 -70°; N9-N10-C11-F12 149°, 1.40
3: C1-C2-O4-C5 180°; C2-O4-C5-C6 93°; O4-C5-C6-C7 -71°; C5-C6-C7-N8 -81°; N9-N10-C11-F12 -28°, 1.77
4: C1-C2-O4-C5 -178°; C2-O4-C5-C6 78°; O4-C5-C6-C7 56°; C5-C6-C7-N8 65°; N9-N10-C11-F12 17°, 2.32
5: C1-C2-O4-C5 175°; C2-O4-C5-C6 -76°; O4-C5-C6-C7 -52°; C5-C6-C7-N8 91°; N9-N10-C11-F12 95°, 2.94